## Computed geometry (isolated molecules, Å, at the energy minimum)

### COC[C@H]1C=CCOO1, C6H10O3

Rotational constants (GHz): 3.630, 0.979, 0.887

19
C6H10O3
C -2.1377 2.2936 0.2648
O -0.8668 1.7325 0.5001
C -0.4563 0.9160 -0.5727
C 0.8987 0.3343 -0.2045
C 0.8728 -0.5047 1.0368
C 1.0653 -1.8188 0.9579
C 1.1990 -2.4730 -0.3816
O 0.6984 -1.6300 -1.4035
O 1.4533 -0.3891 -1.2948
H -2.1367 2.9032 -0.6435
H -2.8979 1.5139 0.1625
H -2.3789 2.9214 1.1173
H -0.3607 1.5014 -1.4937
H -1.1715 0.1059 -0.7457
H 1.6062 1.1571 -0.0725
H 0.7074 -0.0024 1.9784
H 1.1045 -2.4411 1.8416
H 2.2319 -2.7590 -0.5988
H 0.5689 -3.3611 -0.4482

### CC(C)c1nccc(-c2ccc([N+](=O)[O-])cc2)n1, C13H13N3O2

Rotational constants (GHz): 1.002, 0.187, 0.164

31
C13H13N3O2
C 0.5704 -1.8978 -3.1963
C 1.8378 -1.4967 -2.4450
C 2.2671 -2.5971 -1.4782
C 1.6155 -0.2030 -1.7077
N 2.3595 0.8499 -2.0632
C 2.1234 1.9832 -1.3994
C 1.1760 2.0836 -0.3960
C 0.4607 0.9278 -0.0870
C -0.5806 0.8924 0.9670
C -0.6437 1.8744 1.9588
C -1.6272 1.8339 2.9360
C -2.5472 0.7985 2.9035
N -3.5946 0.7510 3.9319
O -3.5862 1.6227 4.7886
O -4.4098 -0.1569 3.8670
C -2.5100 -0.1959 1.9384
C -1.5174 -0.1447 0.9720
N 0.6816 -0.2093 -0.7519
H 0.2648 -1.1247 -3.9005
H -0.2447 -2.0629 -2.4925
H 0.7376 -2.8200 -3.7519
H 2.6380 -1.3073 -3.1596
H 2.4447 -3.5250 -2.0209
H 1.4863 -2.7721 -0.7389
H 3.1827 -2.3283 -0.9524
H 2.7157 2.8416 -1.6894
H 0.9988 3.0236 0.1024
H 0.0869 2.6693 1.9884
H -1.6876 2.5801 3.7121
H -3.2454 -0.9842 1.9550
H -1.4534 -0.9062 0.2099

### CC(C)c1ccnc(C(F)F)n1, C8H10F2N2

Rotational constants (GHz): 1.324, 0.669, 0.538

22
C8H10F2N2
C -0.7221 1.6645 -1.6608
C 0.0433 0.3427 -1.6516
C 1.5439 0.5790 -1.8082
C -0.2328 -0.4061 -0.3766
C -0.8688 -1.6468 -0.3586
C -1.0659 -2.2505 0.8704
N -0.6711 -1.6835 2.0154
C -0.0805 -0.5000 1.8831
C 0.3615 0.1534 3.1696
F 1.6880 0.4202 3.1252
F -0.2816 1.3351 3.3326
N 0.1617 0.1700 0.7624
H -1.7967 1.5014 -1.5839
H -0.5227 2.2054 -2.5850
H -0.4078 2.2817 -0.8206
H -0.3082 -0.2771 -2.4796
H 1.9123 1.1860 -0.9828
H 1.7447 1.1004 -2.7432
H 2.0949 -0.3611 -1.8142
H -1.1956 -2.1187 -1.2735
H -1.5519 -3.2137 0.9530
H 0.1554 -0.4822 4.0271

### CC/C=C/C=C/C=C\c1ccco1, C12H14O

Rotational constants (GHz): 2.260, 0.237, 0.218

27
C12H14O
C 2.8401 -4.0852 1.8484
C 2.2107 -2.8361 2.4628
C 2.2789 -1.6613 1.5422
C 1.2115 -1.0189 1.0437
C 1.2980 0.1070 0.1409
C 0.2222 0.7510 -0.3603
C 0.3521 1.8731 -1.2586
C -0.6331 2.6026 -1.8290
C -2.0611 2.4699 -1.7039
C -3.0635 3.1941 -2.2861
C -4.2938 2.6420 -1.8202
C -3.9545 1.6255 -0.9906
O -2.6033 1.5030 -0.9057
H 3.8827 -3.9055 1.5864
H 2.8078 -4.9226 2.5440
H 2.3129 -4.3731 0.9399
H 2.7312 -2.5977 3.3940
H 1.1692 -3.0315 2.7224
H 3.2707 -1.3259 1.2497
H 0.2158 -1.3477 1.3260
H 2.2928 0.4409 -0.1393
H -0.7688 0.4202 -0.0830
H 1.3686 2.1612 -1.5022
H -0.3424 3.4146 -2.4829
H -2.9275 4.0191 -2.9628
H -5.2920 2.9565 -2.0657
H -4.5250 0.9248 -0.4102

### CC/C=C/C=C\C=C/c1ccco1, C12H14O

Rotational constants (GHz): 3.579, 0.222, 0.213

27
C12H14O
C 1.2648 -2.5644 -4.5242
C 1.9553 -2.3494 -3.1786
C 1.6230 -1.0190 -2.5855
C 0.9960 -0.8362 -1.4131
C 0.6828 0.4774 -0.8888
C 0.0544 0.7625 0.2755
C -0.4247 -0.2241 1.2169
C -1.0595 0.0020 2.3899
C -1.4284 1.2451 3.0164
C -2.0789 1.4696 4.1976
C -2.1922 2.8842 4.3425
C -1.6050 3.4183 3.2438
O -1.1347 2.4409 2.4255
H 0.1822 -2.5350 -4.4095
H 1.5384 -3.5257 -4.9565
H 1.5464 -1.7848 -5.2321
H 3.0370 -2.4220 -3.3194
H 1.6722 -3.1392 -2.4811
H 1.8988 -0.1435 -3.1681
H 0.7169 -1.7100 -0.8356
H 0.9932 1.3120 -1.5079
H -0.1017 1.8010 0.5233
H -0.2644 -1.2637 0.9643
H -1.3519 -0.8613 2.9738
H -2.4289 0.7094 4.8731
H -2.6460 3.4299 5.1499
H -1.4450 4.4258 2.9082

### CC(=O)C[C@H](O)[C@H](O)c1ccco1, C9H12O4

Rotational constants (GHz): 1.151, 0.612, 0.529

25
C9H12O4
C 2.6309 0.6295 1.8380
C 1.7866 0.0900 0.7184
O 2.1177 0.2511 -0.4416
C 0.5227 -0.6209 1.1365
C -0.0849 -1.6535 0.1843
O 0.8179 -2.7130 -0.0503
C -0.6094 -1.1244 -1.1667
O 0.4222 -1.0004 -2.1157
C -1.3573 0.1563 -1.0027
C -1.1903 1.4009 -1.5101
C -2.2145 2.2129 -0.9172
C -2.9182 1.3969 -0.0990
O -2.4087 0.1317 -0.1337
H 3.4021 1.2838 1.4450
H 3.0920 -0.2085 2.3624
H 2.0110 1.1596 2.5605
H 0.7218 -1.1222 2.0855
H -0.2114 0.1619 1.3573
H -0.9449 -2.0715 0.7111
H 1.2115 -2.5422 -0.9143
H -1.2819 -1.8894 -1.5593
H 1.0979 -0.4236 -1.7181
H -0.4406 1.6950 -2.2218
H -2.4019 3.2582 -1.0864
H -3.7703 1.5417 0.5381